# Conformers of CS[C@@]1(C#N)Cc2ncnc(C(C)(C)C)c2[C@]1(C=O)OC(F)(F)F, computed (gas phase, atoms numbered as in the SMILES, hydrogens last, machine-learned potential, ±0.4 kJ/mol)

conformer	shape	relative energy (kJ/mol)
1	C1-S2-C3-C4 -172°; N10-C11-C12-C13 -51°; C16-C17-C18-O19 10°; C16-C17-O20-C21 -40°; C17-O20-C21-F22 -49°	0.00
2	C1-S2-C3-C4 -55°; N10-C11-C12-C13 -99°; C16-C17-C18-O19 69°; C16-C17-O20-C21 -179°; C17-O20-C21-F22 -36°	6.96
3	C1-S2-C3-C4 50°; N10-C11-C12-C13 41°; C16-C17-C18-O19 32°; C16-C17-O20-C21 -48°; C17-O20-C21-F22 136°	7.21
4	C1-S2-C3-C4 -65°; N10-C11-C12-C13 22°; C16-C17-C18-O19 26°; C16-C17-O20-C21 169°; C17-O20-C21-F22 169°	8.02
5	C1-S2-C3-C4 24°; N10-C11-C12-C13 141°; C16-C17-C18-O19 57°; C16-C17-O20-C21 180°; C17-O20-C21-F22 101°	8.98